Distorted molecules, calculated positions (Å) and forces (kcal/mol/Å, ±0.2). Atoms in the order of the SMILES, hydrogens last

# C[Si](C)(C)C[SiH2]N

Energy above the relaxed shape: 21.9 kcal/mol

atom  x (Å)   y (Å)   z (Å)   Fx (kcal/mol/Å)  Fy (kcal/mol/Å)  Fz (kcal/mol/Å)
C1    -0.114  1.857   0.334   -6.0             -38.1            -66.5
Si2   -0.714  0.153   -0.395  -39.5            33.7             18.7
C3    -2.071  -0.547  0.739   65.0             15.0             39.0
C4    -1.536  0.494   -2.008  -5.3             -7.5             -47.3
C5    0.599   -1.061  -0.622  104.3            106.9            22.1
Si6   1.818   -1.270  0.872   -12.3            -10.1            -25.2
N7    2.788   0.105   1.108   -41.8            -9.5             -28.6
H8    -0.882  2.597   0.239   -12.9            6.6              11.1
H9    0.694   2.202   -0.309  7.3              0.2              4.7
H10   0.210   1.619   1.289   13.2             6.5              47.9
H11   -2.831  0.181   0.864   -20.4            13.3             2.5
H12   -2.449  -1.451  0.350   -12.1            -24.7            -6.2
H13   -1.581  -0.715  1.775   -21.8            0.4              -35.5
H14   -2.405  1.175   -2.013  10.4             -3.8             6.2
H15   -1.908  -0.453  -2.477  4.2              11.5             12.2
H16   -0.822  0.862   -2.787  -9.2             -0.2             15.2
H17   0.277   -1.952  -0.867  -42.8            -106.7           -29.6
H18   1.247   -0.674  -1.486  -16.6            -13.3            23.5
H19   2.766   -2.390  0.635   -4.7             1.0              2.1
H20   0.960   -1.569  2.024   -2.9             -4.8             6.5
H21   3.645   0.012   1.560   29.2             11.1             18.5
H22   2.280   0.967   1.106   14.7             12.6             8.5

# C=CO[C@@H](S)/C=C/c1ccc(F)cc1

Energy above the relaxed shape: 129.5 kcal/mol

atom  x (Å)   y (Å)   z (Å)   Fx (kcal/mol/Å)  Fy (kcal/mol/Å)  Fz (kcal/mol/Å)
C1    -2.968  3.932   0.641   105.4            -202.3           -8.8
C2    -3.009  2.444   0.507   -19.3            150.5            8.9
O3    -2.081  1.522   0.548   69.4             -14.0            -14.7
C4    -0.671  1.934   0.594   -48.8            99.2             19.8
S5    -0.389  2.631   2.347   12.7             -61.1            -2.7
C6    0.262   0.920   0.197   -73.8            -76.7            3.2
C7    -0.143  -0.384  -0.020  -50.4            81.7             11.2
C8    0.763   -1.421  -0.316  115.6            65.9             13.0
C9    0.382   -2.406  -1.059  -135.7           -201.7           -81.8
C10   1.078   -3.702  -1.427  120.3            259.6            128.1
C11   2.560   -3.468  -1.130  -263.3           2.3              -35.1
F12   3.104   -4.510  -1.506  133.4            -92.4            -20.8
C13   2.956   -2.293  -0.600  178.7            -68.1            -4.8
C14   2.264   -1.268  -0.223  -143.7           49.0             39.1
H15   -1.948  4.263   0.759   -12.9            27.1             3.3
H16   -3.873  4.320   0.584   -78.8            56.0             -4.8
H17   -3.959  2.018   0.331   -20.9            -12.9            0.1
H18   -0.474  2.983   0.083   -18.4            -51.9            3.2
H19   -0.186  1.308   2.806   -4.3             37.4             -3.3
H20   1.221   1.244   0.270   64.5             12.5             -1.3
H21   -1.309  -0.531  -0.089  59.9             -1.4             5.4
H22   -0.870  -2.536  -1.285  80.3             16.5             14.4
H23   0.643   -4.373  -1.955  -55.0            -104.3           -73.7
H24   4.099   -2.390  -0.471  -35.2            22.3             0.1
H25   2.578   -0.396  0.297   20.1             6.7              2.4

# CP(C)[C@@H](O)CC(=O)CCN

Energy above the relaxed shape: 5.4 kcal/mol

atom  x (Å)   y (Å)   z (Å)   Fx (kcal/mol/Å)  Fy (kcal/mol/Å)  Fz (kcal/mol/Å)
C1    -3.176  -0.911  0.313   -0.1             0.3              0.1
P2    -1.831  -2.077  0.766   0.5              -0.9             -1.7
C3    -2.150  -3.388  -0.476  0.0              -0.5             0.7
C4    -0.399  -1.243  -0.065  2.3              -0.7             16.3
O5    -0.709  -0.912  -1.410  2.8              5.3              7.6
C6    0.041   -0.026  0.798   -23.0            29.9             -125.3
C7    1.273   0.645   0.156   0.6              -5.7             17.8
O8    1.788   0.257   -0.876  -7.9             0.2              2.3
C9    1.847   1.799   0.943   0.8              2.2              -2.8
C10   3.006   2.501   0.247   0.3              0.6              0.6
N11   2.681   3.170   -1.002  0.2              -0.2             -0.2
H12   -3.134  -0.643  -0.741  -0.1             -0.1             -0.1
H13   -3.119  -0.009  0.921   0.2              0.1              0.0
H14   -4.131  -1.390  0.527   -0.2             -0.1             0.0
H15   -3.074  -3.900  -0.215  -0.2             -0.5             -0.3
H16   -1.340  -4.117  -0.452  -0.4             0.3              0.1
H17   -2.230  -2.973  -1.479  -0.1             0.1              -0.2
H18   0.422   -1.970  -0.040  -0.4             -0.8             -0.9
H19   0.118   -0.602  -1.797  0.1              0.0              -0.1
H20   -0.771  0.743   0.692   12.8             -11.7            9.3
H21   0.199   -0.247  1.766   12.1             -17.9            76.9
H22   2.160   1.402   1.915   -0.3             -0.5             -0.3
H23   1.035   2.500   1.158   -0.1             0.4              0.2
H24   3.429   3.237   0.931   0.3              0.0              -0.2
H25   3.789   1.773   0.040   -0.1             0.0              0.0
H26   2.334   2.496   -1.671  0.0              0.2              0.1
H27   1.959   3.865   -0.864  -0.3             0.2              0.1

# CO[C@@](O)(Cc1ccc(N)cc1)C(C)=O

Energy above the relaxed shape: 185.5 kcal/mol

atom  x (Å)   y (Å)   z (Å)   Fx (kcal/mol/Å)  Fy (kcal/mol/Å)  Fz (kcal/mol/Å)
C1    -2.711  -1.779  -2.167  -19.2            94.7             -100.2
O2    -1.474  -1.067  -2.409  -2.2             -115.4           -92.3
C3    -1.023  -0.285  -1.468  -83.9            51.2             87.0
O4    -2.032  0.699   -1.402  57.2             123.1            -21.6
C5    -1.066  -0.934  -0.058  705.0            61.2             -244.0
C6    -0.001  -0.160  0.945   -235.0           51.1             -101.1
C7    -0.483  1.105   1.396   -27.3            -52.2            -38.0
C8    0.190   1.787   2.265   88.2             -43.0            54.3
C9    1.432   1.204   2.823   -0.2             38.5             -46.0
N10   2.245   1.975   3.619   -85.5            106.9            39.1
C11   1.972   0.078   2.286   -69.9            -42.7            -48.2
C12   1.065   -0.691  1.258   253.1            -55.3            107.0
C13   0.245   0.360   -1.928  95.1             -56.2            -30.1
C14   1.380   -0.722  -2.224  -36.6            102.9            -154.7
O15   0.453   1.507   -2.242  -34.5            2.9              14.9
H16   -2.690  -2.523  -1.538  16.8             -79.3            94.6
H17   -3.161  -2.271  -3.058  29.4             15.2             -4.9
H18   -3.433  -1.006  -1.974  -10.2            0.8              18.8
H19   -1.455  1.521   -1.841  -62.2            -51.4            36.2
H20   -1.784  -1.015  0.250   -555.4           -74.8            233.6
H21   -0.304  -1.812  -0.251  -60.6            10.2             14.9
H22   -1.449  1.393   1.056   -10.9            9.5              -7.0
H23   -0.210  2.594   2.708   -23.6            70.1             31.5
H24   2.093   3.069   3.703   4.2              -81.3            -10.6
H25   3.162   1.763   3.599   80.1             -18.7            -1.2
H26   2.913   -0.288  2.647   5.8              -7.1             -4.4
H27   1.573   -1.613  0.863   -27.0            19.3             8.7
H28   0.880   -1.410  -3.005  22.9             23.1             25.4
H29   1.580   -1.241  -1.438  34.5             -72.9            111.0
H30   2.317   -0.166  -2.702  -48.2            -30.3            27.5

# O=C(O)C/C=C/C=C/C=C\c1ccco1

Energy above the relaxed shape: 9.0 kcal/mol

atom  x (Å)   y (Å)   z (Å)   Fx (kcal/mol/Å)  Fy (kcal/mol/Å)  Fz (kcal/mol/Å)
O1    -0.920  -3.235  -4.415  -29.3            -45.4            14.5
C2    -0.411  -2.244  -4.775  45.3             55.7             -20.1
O3    -0.543  -1.724  -6.030  -37.5            -38.1            -12.1
C4    0.563   -1.385  -3.976  -2.4             8.9              -21.1
C5    0.563   -1.773  -2.554  6.1              10.5             65.8
C6    0.420   -0.869  -1.511  3.3              -45.0            -34.8
C7    0.426   -1.229  -0.091  1.3              17.4             -27.6
C8    0.243   -0.309  0.876   7.7              -16.9            6.5
C9    0.302   -0.693  2.273   -4.3             -40.0            -25.3
C10   0.068   0.076   3.326   -0.6             33.9             26.9
C11   -0.195  1.505   3.390   0.7              1.4              20.4
C12   -0.388  2.330   4.496   2.8              -29.0            -40.1
C13   -0.598  3.624   3.991   1.4              11.0             -8.1
C14   -0.502  3.542   2.630   3.0              -12.8            16.1
O15   -0.256  2.247   2.263   -2.0             10.9             -6.0
H16   -1.191  -2.364  -6.472  29.3             30.5             14.4
H17   0.292   -0.321  -4.170  4.3              -16.0            9.6
H18   1.565   -1.512  -4.441  -12.1            -1.5             4.4
H19   0.742   -2.834  -2.270  -5.4             18.0             -12.3
H20   0.281   0.143   -1.837  -3.2             13.9             8.7
H21   0.615   -2.263  0.142   -0.2             -5.9             3.5
H22   0.086   0.713   0.599   -2.2             7.6              0.6
H23   0.452   -1.790  2.457   0.0              27.2             -3.7
H24   0.139   -0.350  4.309   -1.6             -5.5             5.5
H25   -0.396  1.973   5.484   -0.4             -2.7             22.6
H26   -0.769  4.498   4.588   -1.3             5.6              -2.5
H27   -0.521  4.248   1.835   -2.7             6.3              -5.8

# CS(=O)(=O)[C@@H]1NC(=O)[C@@H]1C#N

Energy above the relaxed shape: 8.6 kcal/mol

atom  x (Å)   y (Å)   z (Å)   Fx (kcal/mol/Å)  Fy (kcal/mol/Å)  Fz (kcal/mol/Å)
C1    -0.475  1.611   -1.026  -0.2             -0.4             0.6
S2    0.419   1.476   0.487   1.4              -0.1             -0.6
O3    1.741   1.986   0.259   -0.5             -0.1             0.1
O4    -0.379  1.963   1.567   -0.5             0.1              0.4
C5    0.689   -0.275  0.789   -1.2             0.7              -1.7
N6    1.347   -0.971  -0.296  1.5              0.4              -0.4
C7    0.389   -1.936  -0.466  0.2              1.0              -1.8
O8    0.273   -2.871  -1.196  -0.1             0.0              0.3
C9    -0.453  -1.331  0.703   0.1              87.4             -114.2
C10   -1.807  -0.921  0.389   1.3              1.0              -1.6
N11   -2.882  -0.606  0.108   -2.2             0.6              -0.4
H12   -1.502  1.294   -0.882  0.1              0.0              -0.2
H13   -0.427  2.670   -1.268  0.0              0.3              -0.2
H14   0.031   1.032   -1.795  0.0              0.0              -0.1
H15   1.219   -0.272  1.742   0.2              -0.2             0.5
H16   2.271   -0.856  -0.683  -0.6             -0.3             0.4
H17   -0.455  -1.912  1.464   0.6              -90.3            118.7

# NC[C@@H](C=O)/C=C\Cl

Energy above the relaxed shape: 161.7 kcal/mol

atom  x (Å)   y (Å)   z (Å)   Fx (kcal/mol/Å)  Fy (kcal/mol/Å)  Fz (kcal/mol/Å)
N1    1.642   1.295   -0.047  -261.8           -248.1           -352.9
C2    0.546   1.331   0.574   -205.0           -16.8            -11.6
C3    -0.442  0.151   0.026   -2.5             5.8              153.5
C4    -0.920  0.358   -1.296  -84.5            -255.5           174.0
O5    -0.393  0.935   -2.044  156.9            250.6            -269.3
C6    0.101   -1.303  0.478   -92.7            91.7             -53.7
C7    -0.841  -2.222  0.733   182.5            -78.8            25.8
Cl8   -2.435  -2.129  0.773   -71.7            1.4              1.1
H9    1.515   1.585   -1.136  4.9              -30.7            74.3
H10   2.304   1.658   0.114   465.2            257.8            150.6
H11   -0.035  2.190   0.259   -15.8            20.0             24.9
H12   0.747   1.227   1.553   -8.0             -2.8             86.5
H13   -1.432  0.217   0.571   20.7             3.9              6.8
H14   -1.375  -0.562  -1.641  -54.5            -15.7            -4.9
H15   1.142   -1.255  0.391   31.7             -26.7            7.8
H16   -0.174  -3.222  1.044   -65.3            43.7             -13.1